# Computed vibrations (isolated molecules, harmonic)

## O=C(Cc1ccccc1)N(Nc1nnn[nH]1)C(F)F, C10H10F2N6O

Vibrational wavenumbers, cm⁻¹: 32, 38, 46, 64, 76, 83, 97, 115, 187, 194, 227, 254, 314, 364, 387, 410, 414, 473, 498, 542, 547, 572, 603, 625, 645, 691, 712, 719, 732, 761, 772, 841, 853, 870, 913, 936, 950, 996, 1002, 1013, 1018, 1037, 1050, 1056, 1077, 1102, 1104, 1126, 1156, 1177, 1191, 1203, 1223, 1279, 1288, 1310, 1337, 1356, 1374, 1389, 1392, 1420, 1442, 1470, 1489, 1533, 1566, 1631, 1634, 1650, 1775, 3079, 3137, 3169, 3180, 3193, 3193, 3202, 3214, 3539, 3604
Zero-point energy: 562 kJ/mol
Entropy at 298.15 K (vibrations below 60 cm^-1 counted as 60): 541.3 J/(mol K)
Rotational constants (GHz): 0.531, 0.376, 0.265

## CC(=O)OC[C@H](Cl)Br, C4H6BrClO2

Vibrational wavenumbers, cm⁻¹: 42, 49, 87, 92, 198, 211, 269, 311, 411, 457, 607, 650, 688, 760, 857, 999, 1019, 1073, 1075, 1117, 1218, 1257, 1289, 1334, 1404, 1421, 1478, 1481, 1487, 1804, 3070, 3089, 3145, 3158, 3179, 3187
Zero-point energy: 263 kJ/mol
Entropy at 298.15 K (vibrations below 60 cm^-1 counted as 60): 416.9 J/(mol K)
Rotational constants (GHz): 2.169, 0.579, 0.495

## CN(C)c1ccccc1S(N)(=O)=O, C8H12N2O2S

Vibrational wavenumbers, cm⁻¹: 62, 90, 108, 139, 159, 184, 236, 267, 274, 277, 311, 333, 362, 381, 422, 476, 524, 545, 557, 576, 577, 663, 698, 762, 782, 786, 893, 900, 966, 977, 1007, 1060, 1070, 1087, 1117, 1122, 1153, 1174, 1185, 1197, 1206, 1222, 1288, 1318, 1336, 1390, 1445, 1469, 1479, 1492, 1501, 1508, 1519, 1528, 1550, 1624, 1639, 2975, 2979, 3080, 3090, 3130, 3161, 3187, 3200, 3208, 3218, 3514, 3637
Zero-point energy: 528 kJ/mol
Entropy at 298.15 K (vibrations below 60 cm^-1 counted as 60): 461.8 J/(mol K)
Rotational constants (GHz): 0.938, 0.746, 0.496